Computed reaction energies (gas phase, 298.15 K, ±2 to 5 kJ/mol)

reaction	type	ΔH (kJ/mol)	Gibbs energy of reaction (kJ/mol)
COc1ccc(C(=S)Cc2ccc(Cl)cc2)cc1 + C = COc1ccc(C(C)=S)cc1 + Cc1ccc(Cl)cc1	exchange of groups with methane	10	-6
COc1ccc(C(=S)Cc2ccc(Cl)cc2)cc1 + O[N+](=O)[O-] = COc1ccc(C(=S)Cc2ccc(Cl)cc2[N+](=O)[O-])cc1 + O	nitration of the aromatic ring with nitric acid	-112	-103
COc1ccc(C(=S)Cc2ccc(Cl)cc2)cc1 + ClCl = COc1ccc(C(=S)C(Cl)c2ccc(Cl)cc2)cc1 + Cl	chlorination of a saturated carbon	-109	-106
COc1ccc(C(=S)Cc2ccc(Cl)cc2)cc1 + O[N+](=O)[O-] = COc1ccc(C(=S)Cc2ccc(Cl)c([N+](=O)[O-])c2)cc1 + O	nitration of the aromatic ring with nitric acid	-99	-92
C[Si](C)(C)C(O)CN = C[Si](C)(C)C(=O)CN + [H][H]	loss of hydrogen from the alcohol	79	38
C[Si](C)(C)C(O)CN = C[Si](C)(C)C=CN + O	loss of water	0	-48
C[Si](C)(C)C(O)CN + C = CC(O)[Si](C)(C)C + CN	exchange of groups with methane	31	21
C[Si](C)(C)C(O)CN + C = CCN + C[Si](C)(C)CO	exchange of groups with methane	34	22
NCC=CCCCl + O = NCCC(O)CCCl	addition of water to the C=C bond	-48	3
NCC=CCCCl + O = NCC(O)CCCCl	addition of water to the C=C bond	-55	-4
NCC=CCCCl + O = NCC=CCCO + Cl	exchange of chlorine for hydroxyl	20	28
NCC=CCCCl + ClCl = NCC=CCC(Cl)Cl + Cl	chlorination of a saturated carbon	-116	-113
O=C(C=CO)Cc1ccncc1 + O[N+](=O)[O-] = O=C(C=CO)Cc1ccncc1[N+](=O)[O-] + O	nitration of the aromatic ring with nitric acid	-115	-107
O=C(C=CO)Cc1ccncc1 + C#N = N#CC(O)(C=CO)Cc1ccncc1	addition of hydrogen cyanide to the carbonyl group	-4	42
O=C(C=CO)Cc1ccncc1 + Br = O=C(Cc1ccncc1)C(Br)CO	addition of hydrogen bromide to the C=C bond	-10	34
O=C(C=CO)Cc1ccncc1 + C = CC(=O)C=CO + Cc1ccncc1	exchange of groups with methane	5	-9